# Bond lengths and angles, calculated (gas phase, atoms numbered as in the SMILES, hydrogens last)

## O=C[C@H](N[C@@H]1CO1)C(=O)O

bond: length (Å)
O1=C2: 1.205
C2-C3: 1.520
C3-N4: 1.441
N4-C5: 1.421
C5-C6: 1.456
C6-O7: 1.434
C3-C8: 1.534
C8=O9: 1.200
C8-O10: 1.327
O7-C5: 1.423
C2-H11: 1.097
C3-H12: 1.098
N4-H13: 1.014
C5-H14: 1.087
C6-H15: 1.082
C6-H16: 1.081
O10-H17: 0.974

angle: value (degrees)
O1-C2-C3: 121.8
C2-C3-N4: 110.5
C2-C3-C8: 107.7
N4-C3-C8: 113.5
C3-N4-C5: 115.9
N4-C5-C6: 118.9
N4-C5-O7: 115.1
C6-C5-O7: 59.7
C5-C6-O7: 59.0
C6-O7-C5: 61.3
C3-C8-O9: 121.1
C3-C8-O10: 115.0
O9-C8-O10: 123.9

## O=C[C@H](NCl)C(=O)O

bond: length (Å)
O1=C2: 1.204
C2-C3: 1.522
C3-N4: 1.452
N4-Cl5: 1.732
C3-C6: 1.530
C6=O7: 1.198
C6-O8: 1.329
C2-H9: 1.098
C3-H10: 1.094
N4-H11: 1.018
O8-H12: 0.974

angle: value (degrees)
O1-C2-C3: 121.8
C2-C3-N4: 109.5
C2-C3-C6: 108.4
N4-C3-C6: 112.1
C3-N4-Cl5: 111.7
C3-C6-O7: 121.1
C3-C6-O8: 114.8
O7-C6-O8: 124.0

## O=CN[C@H](C(=O)O)c1ccccc1

bond: length (Å)
O1=C2: 1.215
C2-N3: 1.351
N3-C4: 1.444
C4-C5: 1.511
C5=O6: 1.204
C5-O7: 1.337
C4-C8: 1.518
C8:C9: 1.394
C9:C10: 1.389
C10:C11: 1.391
C11:C12: 1.390
C12:C13: 1.391
C13:C8: 1.391
C2-H14: 1.098
N3-H15: 1.006
C4-H16: 1.090
O7-H17: 0.966
C9-H18: 1.083
C10-H19: 1.081
C11-H20: 1.081
C12-H21: 1.081
C13-H22: 1.081

angle: value (degrees)
O1-C2-N3: 124.0
C2-N3-C4: 120.8
N3-C4-C5: 107.8
N3-C4-C8: 112.8
C5-C4-C8: 110.4
C4-C5-O6: 124.6
C4-C5-O7: 111.7
O6-C5-O7: 123.7
C4-C8-C9: 120.6
C4-C8-C13: 119.6
C9-C8-C13: 119.7
C8-C9-C10: 120.2
C9-C10-C11: 120.0
C10-C11-C12: 119.9

## O=CN[C@H](C(=O)O)c1ccco1

bond: length (Å)
O1=C2: 1.212
C2-N3: 1.361
N3-C4: 1.440
C4-C5: 1.530
C5=O6: 1.198
C5-O7: 1.342
C4-C8: 1.487
C8:C9: 1.354
C9:C10: 1.433
C10:C11: 1.353
C11:O12: 1.362
O12:C8: 1.364
C2-H13: 1.097
N3-H14: 1.006
C4-H15: 1.088
O7-H16: 0.965
C9-H17: 1.075
C10-H18: 1.075
C11-H19: 1.074

angle: value (degrees)
O1-C2-N3: 123.8
C2-N3-C4: 118.9
N3-C4-C5: 110.7
N3-C4-C8: 111.0
C5-C4-C8: 110.6
C4-C5-O6: 125.1
C4-C5-O7: 110.6
O6-C5-O7: 124.3
C4-C8-C9: 133.6
C4-C8-O12: 115.8
C9-C8-O12: 110.5
C8-C9-C10: 106.1
C9-C10-C11: 106.1
C10-C11-O12: 110.6

## O=CN[C@H](CO)C(=O)O

bond: length (Å)
O1=C2: 1.226
C2-N3: 1.340
N3-C4: 1.453
C4-C5: 1.518
C5-O6: 1.412
C4-C7: 1.533
C7=O8: 1.205
C7-O9: 1.327
C2-H10: 1.094
N3-H11: 1.008
C4-H12: 1.093
C5-H13: 1.088
C5-H14: 1.090
O6-H15: 0.964
O9-H16: 0.982

angle: value (degrees)
O1-C2-N3: 123.5
C2-N3-C4: 122.3
N3-C4-C5: 108.6
N3-C4-C7: 111.0
C5-C4-C7: 110.6
C4-C5-O6: 110.8
C4-C7-O8: 122.2
C4-C7-O9: 115.6
O8-C7-O9: 122.2

## C#CC[C@H]1C=COC1

bond: length (Å)
C1#C2: 1.206
C2-C3: 1.461
C3-C4: 1.537
C4-C5: 1.508
C5=C6: 1.332
C6-O7: 1.363
O7-C8: 1.445
C8-C4: 1.534
C1-H9: 1.061
C3-H10: 1.092
C3-H11: 1.091
C4-H12: 1.089
C5-H13: 1.077
C6-H14: 1.078
C8-H15: 1.087
C8-H16: 1.090

angle: value (degrees)
C1-C2-C3: 177.8
C2-C3-C4: 112.2
C3-C4-C5: 111.1
C3-C4-C8: 112.9
C5-C4-C8: 100.2
C4-C5-C6: 108.1
C5-C6-O7: 115.0
C6-O7-C8: 105.7
O7-C8-C4: 106.4